**Conformers (computed, gas phase, atoms numbered as in the SMILES, hydrogens last, machine-learned potential, ±0.1 kcal/mol)**

C=C(C)c1cc(CN)no1

{"conformer": "1", "shape": "C1-C2-C4-C5 -178°; C5-C6-C7-N8 49°; C6-C7-N8-H19 67°", "energy_above_the_lowest_kcal_per_mol": 0.00}
{"conformer": "2", "shape": "C1-C2-C4-C5 4°; C5-C6-C7-N8 -47°; C6-C7-N8-H19 -68°", "energy_above_the_lowest_kcal_per_mol": 1.02}
{"conformer": "3", "shape": "C1-C2-C4-C5 -179°; C5-C6-C7-N8 115°; C6-C7-N8-H19 58°", "energy_above_the_lowest_kcal_per_mol": 1.06}
{"conformer": "4", "shape": "C1-C2-C4-C5 13°; C5-C6-C7-N8 71°; C6-C7-N8-H19 57°", "energy_above_the_lowest_kcal_per_mol": 1.39}

C=C(C)c1cc(COC)no1

{"conformer": "1", "shape": "C1-C2-C4-C5 -180°; C5-C6-C7-O8 -54°; C6-C7-O8-C9 -69°", "energy_above_the_lowest_kcal_per_mol": 0.00}
{"conformer": "2", "shape": "C1-C2-C4-C5 178°; C5-C6-C7-O8 43°; C6-C7-O8-C9 -179°", "energy_above_the_lowest_kcal_per_mol": 0.69}
{"conformer": "3", "shape": "C1-C2-C4-C5 -6°; C5-C6-C7-O8 -43°; C6-C7-O8-C9 178°", "energy_above_the_lowest_kcal_per_mol": 1.71}
{"conformer": "4", "shape": "C1-C2-C4-C5 -178°; C5-C6-C7-O8 82°; C6-C7-O8-C9 -70°", "energy_above_the_lowest_kcal_per_mol": 2.19}

C=C(C)c1cc(Cc2ccccc2)on1

{"conformer": "1", "shape": "C1-C2-C4-C5 0°; C5-C6-C7-C8 0°; C6-C7-C8-C9 89°", "energy_above_the_lowest_kcal_per_mol": 0.00}
{"conformer": "2", "shape": "C1-C2-C4-C5 2°; C5-C6-C7-C8 -101°; C6-C7-C8-C9 112°", "energy_above_the_lowest_kcal_per_mol": 0.86}
{"conformer": "3", "shape": "C1-C2-C4-C5 2°; C5-C6-C7-C8 -112°; C6-C7-C8-C9 70°", "energy_above_the_lowest_kcal_per_mol": 1.02}
{"conformer": "4", "shape": "C1-C2-C4-C5 3°; C5-C6-C7-C8 -103°; C6-C7-C8-C9 -99°", "energy_above_the_lowest_kcal_per_mol": 1.02}
{"conformer": "5", "shape": "C1-C2-C4-C5 0°; C5-C6-C7-C8 -114°; C6-C7-C8-C9 -146°", "energy_above_the_lowest_kcal_per_mol": 1.09}

C=C(C)c1cc(Cl)on1

{"conformer": "1", "shape": "C1-C2-C4-C5 0°", "energy_above_the_lowest_kcal_per_mol": 0.00}
{"conformer": "2", "shape": "C1-C2-C4-C5 -180°", "energy_above_the_lowest_kcal_per_mol": 1.93}

C=C(C)c1cc(N(C)C)no1

{"conformer": "1", "shape": "C1-C2-C4-C5 -179°; C5-C6-N7-C8 -171°", "energy_above_the_lowest_kcal_per_mol": 0.00}
{"conformer": "2", "shape": "C1-C2-C4-C5 0°; C5-C6-N7-C8 31°", "energy_above_the_lowest_kcal_per_mol": 1.02}

C=C(C)c1cc(N)no1

{"conformer": "1", "shape": "C1-C2-C4-C5 -179°; C5-C6-N7-H16 -169°", "energy_above_the_lowest_kcal_per_mol": 0.00}
{"conformer": "2", "shape": "C1-C2-C4-C5 -1°; C5-C6-N7-H16 40°", "energy_above_the_lowest_kcal_per_mol": 0.94}